# Conformers of OCC[C@H]1NC[C@H]2CCC[C@H]2N1 (calculated, gas phase, atoms numbered as in the SMILES, hydrogens last, machine-learned potential, ±0.1 kcal/mol)

conformer	shape	relative energy (kcal/mol)
1	H13-O1-C2-C3 46°; O1-C2-C3-C4 -68°; C2-C3-C4-N5 64°; C3 on C4 equatorial; C8 on C7 axial; C10 on C11 equatorial; hydrogen bond O1-H···N5 1.99 Å	0.00
2	H13-O1-C2-C3 48°; O1-C2-C3-C4 -65°; C2-C3-C4-N5 -55°; C3 on C4 equatorial; C8 on C7 axial; C10 on C11 equatorial; hydrogen bond O1-H···N12 2.00 Å	2.07
3	H13-O1-C2-C3 62°; O1-C2-C3-C4 68°; C2-C3-C4-N5 169°; C3 on C4 equatorial; C8 on C7 axial; C10 on C11 equatorial; hydrogen bond N12-H···O1 2.16 Å	2.91
4	H13-O1-C2-C3 -171°; O1-C2-C3-C4 67°; C2-C3-C4-N5 66°; C3 on C4 equatorial; C8 on C7 axial; C10 on C11 equatorial	3.28
5	H13-O1-C2-C3 -62°; O1-C2-C3-C4 -52°; C2-C3-C4-N5 -177°; C3 on C4 equatorial; C8 on C7 axial; C10 on C11 equatorial	3.65